Molecules relaxed and distorted, computed positions (Å). Atoms in the order of the SMILES, hydrogens last

CC(=O)O[C@@H]1C(=O)N[C@@H]1S

10.5 kcal/mol higher:
atom	x (Å)	y (Å)	z (Å)
C1	-0.271	2.840	-0.202
C2	-0.405	1.474	-0.746
O3	-0.430	1.180	-1.838
O4	-0.490	0.552	0.297
C5	-0.650	-0.771	-0.162
C6	-0.864	-1.761	0.999
O7	-1.648	-1.898	1.896
N8	0.229	-2.481	0.673
C9	0.693	-1.555	-0.425
S10	2.226	-0.697	-0.122
H11	-0.092	3.551	-1.017
H12	-1.115	3.079	0.429
H13	0.612	2.938	0.460
H14	-1.331	-0.852	-0.932
H15	0.740	-3.287	1.022
H16	0.775	-1.983	-1.420
H17	1.904	-0.193	1.036

Relaxed:
atom	x (Å)	y (Å)	z (Å)
C1	-0.233	2.846	-0.189
C2	-0.383	1.458	-0.727
O3	-0.401	1.136	-1.883
O4	-0.507	0.560	0.289
C5	-0.629	-0.771	-0.138
C6	-0.850	-1.765	1.019
O7	-1.652	-1.900	1.898
N8	0.254	-2.482	0.629
C9	0.692	-1.555	-0.404
S10	2.250	-0.701	-0.119
H11	-0.127	3.541	-1.013
H12	-1.102	3.099	0.412
H13	0.642	2.889	0.456
H14	-1.348	-0.863	-0.948
H15	0.706	-3.287	1.033
H16	0.770	-1.989	-1.399
H17	1.921	-0.217	1.085

C=C[C@@H]([SiH3])O/C=C\[SiH3]

26.7 kcal/mol higher:
atom	x (Å)	y (Å)	z (Å)
C1	-1.261	1.133	-1.610
C2	-1.716	-0.036	-1.121
C3	-1.032	-0.910	-0.253
Si4	-0.383	-2.454	-1.002
O5	0.095	-0.292	0.396
C6	-0.263	0.597	1.407
C7	0.719	1.382	1.887
Si8	2.558	1.188	1.191
H9	-0.278	1.537	-1.198
H10	-1.802	1.686	-2.388
H11	-2.678	-0.347	-1.577
H12	-1.761	-1.291	0.515
H13	0.195	-3.410	-0.068
H14	0.688	-2.100	-1.975
H15	-1.383	-3.116	-1.797
H16	-1.183	0.528	1.666
H17	0.525	2.068	2.689
H18	2.541	1.626	-0.286
H19	3.157	-0.032	1.413
H20	3.359	2.309	1.953

Relaxed:
atom	x (Å)	y (Å)	z (Å)
C1	-1.260	1.127	-1.594
C2	-1.737	-0.041	-1.165
C3	-1.031	-0.946	-0.206
Si4	-0.355	-2.490	-1.079
O5	0.102	-0.326	0.404
C6	-0.180	0.583	1.378
C7	0.784	1.359	1.880
Si8	2.520	1.297	1.235
H9	-0.313	1.510	-1.243
H10	-1.816	1.721	-2.304
H11	-2.688	-0.409	-1.533
H12	-1.732	-1.268	0.576
H13	0.179	-3.430	-0.078
H14	0.699	-2.070	-2.016
H15	-1.467	-3.124	-1.814
H16	-1.215	0.600	1.702
H17	0.494	2.030	2.676
H18	2.554	1.596	-0.211
H19	3.133	-0.029	1.448
H20	3.328	2.309	1.945